## Conformers (computed, gas phase, atoms numbered as in the SMILES, hydrogens last, from a machine-learned potential, ±0.1 kcal/mol)

### C=C(/C=C/C(=O)OC)OC

conformer: shape | relative energy (kcal/mol)
1: C1-C2-C3-C4 179°; C3-C4-C5-O6 -1°; C4-C5-O7-C8 180°; C1-C2-O9-C10 0° | 0.00
2: C1-C2-C3-C4 180°; C3-C4-C5-O6 -180°; C4-C5-O7-C8 -180°; C1-C2-O9-C10 1° | 0.69
3: C1-C2-C3-C4 -24°; C3-C4-C5-O6 0°; C4-C5-O7-C8 -180°; C1-C2-O9-C10 0° | 2.97

### C=C(/C=C/C(=O)OC)[N+](=O)[O-]

1: C1-C2-C3-C4 177°; C3-C4-C5-O6 -1°; C4-C5-O7-C8 180°; C1-C2-N9-O10 151° | 0.00
2: C1-C2-C3-C4 33°; C3-C4-C5-O6 -178°; C4-C5-O7-C8 -179°; C1-C2-N9-O10 -178° | 0.61
3: C1-C2-C3-C4 -176°; C3-C4-C5-O6 -177°; C4-C5-O7-C8 -180°; C1-C2-N9-O10 -148° | 1.20
4: C1-C2-C3-C4 179°; C3-C4-C5-O6 0°; C4-C5-O7-C8 1°; C1-C2-N9-O10 -30° | 7.94

### C=C(/C=C\C(=O)OC)[N+](=O)[O-]

1: C1-C2-C3-C4 35°; C3-C4-C5-O6 -13°; C4-C5-O7-C8 -180°; C1-C2-N9-O10 4° | 0.00
2: C1-C2-C3-C4 -146°; C3-C4-C5-O6 -152°; C4-C5-O7-C8 -174°; C1-C2-N9-O10 -149° | 1.03
3: C1-C2-C3-C4 -47°; C3-C4-C5-O6 147°; C4-C5-O7-C8 -180°; C1-C2-N9-O10 -179° | 1.77
4: C1-C2-C3-C4 -52°; C3-C4-C5-O6 152°; C4-C5-O7-C8 -180°; C1-C2-N9-O10 -176° | 1.79
5: C1-C2-C3-C4 -52°; C3-C4-C5-O6 164°; C4-C5-O7-C8 -178°; C1-C2-N9-O10 -176° | 1.88